Calculated tautomers (isolated molecules, 298.15 K, from a machine-learned potential, ±0.018 eV):

tautomer A: tautomer B; ΔH (A to B) (eV); ΔG (A to B) (eV); B at equilibrium (%)
CCCC=CNC(C)=O: CCCCC=NC(C)=O; 0.288; 0.265; <1
CCCC=CNC(C)=O: C=C(O)NC=CCCC; 1.067; 1.081; <1
CCCC=CNC(C)=O: C=C(O)N=CCCCC; 0.939; 0.956; <1
CCCC=CNC(C)=O: CCCC=CN=C(C)O; 0.508; 0.512; <1